Bond dissociation enthalpy by substituent, calculated (isolated molecules, 298.15 K, machine-learned potential, ±2 kJ/mol):

| substituent | molecule | product | bond dissociation enthalpy (kJ/mol) |
| --- | --- | --- | --- |
| phenyl | C=CC(O)(C#N)Cc1ccccc1 | C=C[C](O)C#N + [CH2]c1ccccc1 | 236.0 |
| acetyl | C=CC(O)(C#N)CC(C)=O | C=C[C](O)C#N + [CH2]C(C)=O | 262.8 |
| nitro | C=CC(O)(C#N)C[N+](=O)[O-] | C=C[C](O)C#N + [CH2][N+](=O)[O-] | 270.4 |
| bromo | C=CC(O)(C#N)CBr | C=C[C](O)C#N + [CH2]Br | 274.3 |
| fluoro | C=CC(O)(C#N)CF | C=C[C](O)C#N + [CH2]F | 283.0 |
| H | C=CC(C)(O)C#N | C=C[C](O)C#N + [CH3] | 285.7 |

| substituent | molecule | product | bond dissociation enthalpy (kJ/mol) |
| --- | --- | --- | --- |
| H | [SiH3]OCC1CO1 | [O][SiH3] + [CH2]C1CO1 | 392.0 |
| propynyl | CC#C[SiH2]OCC1CO1 | CC#C[SiH2][O] + [CH2]C1CO1 | 392.9 |
| 4-aminophenyl | Nc1ccc([SiH2]OCC2CO2)cc1 | Nc1ccc([SiH2][O])cc1 + [CH2]C1CO1 | 393.2 |
| 2-hydroxyethyl | OCC[SiH2]OCC1CO1 | [O][SiH2]CCO + [CH2]C1CO1 | 393.3 |
| 2-thienyl | c1csc([SiH2]OCC2CO2)c1 | [O][SiH2]c1cccs1 + [CH2]C1CO1 | 397.8 |
| 4-cyanophenyl | N#Cc1ccc([SiH2]OCC2CO2)cc1 | N#Cc1ccc([SiH2][O])cc1 + [CH2]C1CO1 | 399.5 |
| 4-nitrophenyl | O=[N+]([O-])c1ccc([SiH2]OCC2CO2)cc1 | [O][SiH2]c1ccc([N+](=O)[O-])cc1 + [CH2]C1CO1 | 401.9 |
| cyanomethyl | N#CC[SiH2]OCC1CO1 | N#CC[SiH2][O] + [CH2]C1CO1 | 405.5 |

| substituent | molecule | product | bond dissociation enthalpy (kJ/mol) |
| --- | --- | --- | --- |
| 4-methoxyphenyl | COc1ccc(C=C=CCS(C)=O)cc1 | COc1ccc(C=C=[C]CS(C)=O)cc1 + [H] | 341.5 |
| 4-nitrophenyl | CS(=O)CC=C=Cc1ccc([N+](=O)[O-])cc1 | CS(=O)C[C]=C=Cc1ccc([N+](=O)[O-])cc1 + [H] | 344.6 |
| propynyl | CC#CC=C=CCS(C)=O | CC#CC=C=[C]CS(C)=O + [H] | 346.7 |
| ethynyl | C#CC=C=CCS(C)=O | C#CC=C=[C]CS(C)=O + [H] | 349.7 |
| methoxycarbonyl | COC(=O)C=C=CCS(C)=O | COC(=O)C=C=[C]CS(C)=O + [H] | 362.8 |
| H | C=C=CCS(C)=O | C=C=[C]CS(C)=O + [H] | 371.0 |